# Conformers of COC(=O)CC(=O)CCl (calculated, isolated molecules, atoms numbered as in the SMILES, hydrogens last, from a machine-learned potential, ±0.004 eV)

conformer: shape | ΔE (eV)
- 1: C1-O2-C3-O4 0°; O2-C3-C5-C6 162°; C3-C5-C6-O7 130°; C5-C6-C8-Cl9 -35° | 0.000
- 2: C1-O2-C3-O4 0°; O2-C3-C5-C6 -33°; C3-C5-C6-O7 -87°; C5-C6-C8-Cl9 59° | 0.078

16
COC(=O)CC(=O)CCl conformer 1, 0.000 eV
C 0.083 1.098 -2.634
O 0.158 -0.076 -1.814
C -0.342 0.074 -0.586
O -0.818 1.101 -0.171
C -0.271 -1.213 0.194
C -0.414 -0.995 1.683
O -1.196 -1.633 2.346
C 0.439 0.061 2.360
Cl 2.061 0.199 1.639
H 0.493 0.806 -3.594
H -0.950 1.420 -2.736
H 0.667 1.900 -2.192
H -1.081 -1.865 -0.130
H 0.674 -1.710 -0.021
H 0.546 -0.194 3.408
H -0.048 1.026 2.246

16
COC(=O)CC(=O)CCl conformer 2, 0.078 eV
C -0.076 0.784 -2.434
O -0.019 0.291 -1.088
C 0.223 1.235 -0.162
O 0.388 2.395 -0.417
C 0.295 0.641 1.226
C -0.642 -0.539 1.393
O -1.795 -0.384 1.715
C -0.103 -1.928 1.117
Cl 1.271 -2.276 2.199
H 0.884 1.206 -2.717
H -0.843 1.548 -2.520
H -0.317 -0.075 -3.049
H 0.026 1.419 1.934
H 1.329 0.342 1.400
H 0.259 -1.997 0.096
H -0.880 -2.659 1.308